Enthalpies of isomers (calculated, isolated molecules, 298.15 K)

C13H21N5O2 (±4 kJ/mol)

isomer: enthalpy above the lowest of these (kJ/mol)
O=C(NCNc1conn1)[C@@H]1CCN[C@@H]2CCCC[C@H]21: 15.6
NCNc1cncc(OC(=O)[C@H]2CC[C@H](NN)CC2)c1: 0.0

C12H19N3O2 (±1.1 kJ/mol)

CC(=O)N[C@@H](Cc1cnc[nH]1)[C@@H]1CCCCO1: 0.0
CC(=O)N[C@@H](Cc1cnc[nH]1)[C@H]1CCCCO1: 0.4

C6H8N2O2 (±0.8 kJ/mol)

C=CCC(=O)/N=C\C(N)=O: 8.4
C=CCC(=O)/N=C/C(N)=O: 0.0

C11H11ClO3 (±1 kJ/mol)

COC(=O)C/C(O)=C\c1ccc(Cl)cc1: 10.7
COC(=O)C/C(O)=C/c1ccc(Cl)cc1: 0.0

C11H13F2NO (±3 kJ/mol)

N=C(CC(F)F)OCCc1ccccc1: 37.8
C/N=C(/CC(F)F)c1ccc(OC)cc1: 111.5
Cc1ccc(CN(C=O)CC(F)F)cc1: 0.0
CN(Cc1ccc(F)cc1)C(=O)CCF: 32.0
O=CN(CCc1ccccc1)CC(F)F: 6.4
CC(=O)c1cnc(C(C)C)cc1C(F)F: 19.4
C[C@@H](CC(F)F)c1cc2c(cn1)OCC2: 38.5
Nc1ccc([C@@H](CC=O)CC(F)F)cc1: 24.8

C10H8O3S (±3 kJ/mol)

CC(=O)Oc1ccc(-c2cccs2)o1: 91.2
COC(=O)c1cc2ccc(S)cc2o1: 49.8
C[S@@](=O)c1cc(=O)c2ccccc2o1: 145.3
CC(=O)Oc1cc2ccc(S)cc2o1: 45.9
CSc1cc2ccc(C(=O)O)cc2o1: 0.0
C=C/C=C(\C(=O)O)C(=O)c1cccs1: 96.4

C9H11NO (±0.9 kJ/mol)

Cc1ccc(/C=[N+](/C)[O-])cc1: 0.0
Cc1ccc(/C=[N+](\C)[O-])cc1: 24.4

C13H16N2O4S (±1.3 kJ/mol)

CO[C@@H]1C[C@@]2(C=O)CSCN[C@@]12CC(=O)c1cnco1: 6.0
CO[C@@H]1C[C@@]2(C=O)CSCN[C@]12CC(=O)c1cnco1: 62.2
CO[C@@H]1C[C@]2(C=O)CSCN[C@]12CC(=O)c1cnco1: 0.0
CO[C@@H]1C[C@]2(C=O)CSCN[C@@]12CC(=O)c1cnco1: 45.5